**Computed electron affinities of radicals (isolated molecules, 298.15 K, from a machine-learned potential, ±0.5 kcal/mol)**

radical,anion,electron affinity (kcal/mol)
CCC1[CH]C(=O)N(S)C1,CCC1[CH-]C(=O)N(S)C1,43.1
CCC1CC(=O)N([S])C1,CCC1CC(=O)N([S-])C1,47.6
C=CC1=C[N]C(C)=N1,C=Cc1c[n-]c(C)n1,56.3
C=CC[CH]C(=O)CC#N,C=CC[CH-]C(=O)CC#N,56.1
C=CCCC(=O)[CH]C#N,C=CCCC(=O)[CH-]C#N,67.8